Conformers, calculated (gas phase, atoms numbered as in the SMILES, hydrogens last, from a machine-learned potential, ±0.1 kcal/mol)

C=C[C@@H](O/C=C/Cc1ccccc1)C(F)F

conformer	shape	ΔE (kcal/mol)
1	C1-C2-C3-O4 139°; C2-C3-O4-C5 -76°; C3-O4-C5-C6 2°; C5-C6-C7-C8 120°; C6-C7-C8-C9 -63°	0.00
2	C1-C2-C3-O4 2°; C2-C3-O4-C5 -153°; C3-O4-C5-C6 -161°; C5-C6-C7-C8 -116°; C6-C7-C8-C9 51°	0.15
3	C1-C2-C3-O4 3°; C2-C3-O4-C5 -150°; C3-O4-C5-C6 -168°; C5-C6-C7-C8 -2°; C6-C7-C8-C9 93°	0.23
4	C1-C2-C3-O4 131°; C2-C3-O4-C5 -158°; C3-O4-C5-C6 0°; C5-C6-C7-C8 120°; C6-C7-C8-C9 -57°	0.66
5	C1-C2-C3-O4 136°; C2-C3-O4-C5 -79°; C3-O4-C5-C6 3°; C5-C6-C7-C8 118°; C6-C7-C8-C9 120°	0.94

C=C[C@@H](O/C=C\Cc1ccccc1)C(F)F

conformer	shape	ΔE (kcal/mol)
1	C1-C2-C3-O4 3°; C2-C3-O4-C5 -149°; C3-O4-C5-C6 -160°; C5-C6-C7-C8 110°; C6-C7-C8-C9 139°	0.00
2	C1-C2-C3-O4 125°; C2-C3-O4-C5 -68°; C3-O4-C5-C6 168°; C5-C6-C7-C8 -115°; C6-C7-C8-C9 51°	0.73
3	C1-C2-C3-O4 -3°; C2-C3-O4-C5 -79°; C3-O4-C5-C6 164°; C5-C6-C7-C8 103°; C6-C7-C8-C9 107°	0.82
4	C1-C2-C3-O4 132°; C2-C3-O4-C5 -159°; C3-O4-C5-C6 -144°; C5-C6-C7-C8 112°; C6-C7-C8-C9 89°	1.06

C=C(Cl)CO/C=C/CC(=O)O

conformer	shape	ΔE (kcal/mol)
1	C1-C2-C4-O5 -2°; C2-C4-O5-C6 -78°; C4-O5-C6-C7 161°; C6-C7-C8-C9 121°; C7-C8-C9-O10 3°	0.00
2	C1-C2-C4-O5 117°; C2-C4-O5-C6 176°; C4-O5-C6-C7 3°; C6-C7-C8-C9 125°; C7-C8-C9-O10 11°	0.01
3	C1-C2-C4-O5 134°; C2-C4-O5-C6 -74°; C4-O5-C6-C7 0°; C6-C7-C8-C9 127°; C7-C8-C9-O10 11°	0.13
4	C1-C2-C4-O5 -129°; C2-C4-O5-C6 71°; C4-O5-C6-C7 6°; C6-C7-C8-C9 131°; C7-C8-C9-O10 18°	0.32

CC(C)[C@@H]1N[C@@H]1Cc1ccccc1

conformer	shape	ΔE (kcal/mol)
1	C1-C2-C4-N5 -82°; N5-C6-C7-C8 81°; C6-C7-C8-C9 105°	0.00
2	C1-C2-C4-N5 -70°; N5-C6-C7-C8 -157°; C6-C7-C8-C9 110°	0.37
3	C1-C2-C4-N5 168°; N5-C6-C7-C8 -162°; C6-C7-C8-C9 -75°	0.43

CC(C)[C@@H]1N[C@H]1Cc1ccccc1

conformer	shape	ΔE (kcal/mol)
1	C1-C2-C4-N5 158°; N5-C6-C7-C8 42°; C6-C7-C8-C9 -88°	0.00
2	C1-C2-C4-N5 -81°; N5-C6-C7-C8 162°; C6-C7-C8-C9 92°	0.42
3	C1-C2-C4-N5 158°; N5-C6-C7-C8 161°; C6-C7-C8-C9 -95°	0.46
4	C1-C2-C4-N5 -80°; N5-C6-C7-C8 -76°; C6-C7-C8-C9 101°	1.32

C#C[C@@]1(CC)[C@@H](C(=O)Nc2cccc3n[nH]cc23)CC[C@H]1SC

conformer	shape	ΔE (kcal/mol)
1	C2-C3-C4-C5 60°; C3-C6-C7-O8 -125°; C6-C7-N9-C10 180°; C7-N9-C10-C11 5°; C20-C21-S22-C23 -73°	0.00
2	C2-C3-C4-C5 57°; C3-C6-C7-O8 -107°; C6-C7-N9-C10 -167°; C7-N9-C10-C11 142°; C20-C21-S22-C23 -50°	0.44
3	C2-C3-C4-C5 179°; C3-C6-C7-O8 -117°; C6-C7-N9-C10 -174°; C7-N9-C10-C11 143°; C20-C21-S22-C23 -72°	0.62
4	C2-C3-C4-C5 -179°; C3-C6-C7-O8 -142°; C6-C7-N9-C10 180°; C7-N9-C10-C11 -11°; C20-C21-S22-C23 -72°	0.67
5	C2-C3-C4-C5 58°; C3-C6-C7-O8 103°; C6-C7-N9-C10 167°; C7-N9-C10-C11 11°; C20-C21-S22-C23 -77°	1.28